Computed deprotonation enthalpies (isolated molecules, 298.15 K, machine-learned potential, ±0.02 eV)

CN(C)c1cc(C=O)[nH]n1

{"ion_formed": "CN(C)c1cc(C=O)[n-]n1", "atom": "N", "deprotonation_enthalpy_ev": 14.746}

CN(C)c1cc(C=O)n[nH]1

{"ion_formed": "CN(C)c1cc(C=O)n[n-]1", "atom": "N", "deprotonation_enthalpy_ev": 14.654}

CN(C)c1cc(CN)[nH]n1

{"ion_formed": "CN(C)c1cc(CN)[n-]n1", "atom": "N", "deprotonation_enthalpy_ev": 15.289}
{"ion_formed": "CN(C)c1cc(C[NH-])[nH]n1", "atom": "N", "deprotonation_enthalpy_ev": 16.565}